## Computed tautomers (gas phase, 298.15 K, ±0.02 eV)

tautomer A	tautomer B	ΔH (A to B) (eV)	ΔG (A to B) (eV)	B at equilibrium (%)
C=CCNC(O)=C(N)N(C)C	C=CCNC(=O)C(N)N(C)C	-1.119	-1.110	>99
C=CCNC(O)C(=N)N(C)C	C=CCNC(=O)C(N)N(C)C	-0.685	-0.669	>99
C=CCN=C(O)C(N)N(C)C	C=CCNC(=O)C(N)N(C)C	-0.551	-0.570	>99
C=CCNC(O)=C(N)O	C=CCNC(=O)C(N)O	-1.244	-1.228	>99
C=CCNC(O)C(N)=O	C=CCNC(=O)C(N)O	-0.068	-0.092	97
C=CCN=C(O)C(N)O	C=CCNC(=O)C(N)O	-0.586	-0.595	>99
C=CCNC(O)C(=N)O	C=CCNC(=O)C(N)O	-0.601	-0.625	>99
C=CCNC(O)=C(N)OC(C)=O	C=CCNC(=O)C(N)OC(C)=O	-1.305	-1.269	>99
C=CCNC(O)C(=N)OC(C)=O	C=CCNC(=O)C(N)OC(C)=O	-0.969	-0.939	>99
C=CCN=C(O)C(N)OC(C)=O	C=CCNC(=O)C(N)OC(C)=O	-0.621	-0.635	>99
C=CCNC(=O)C(N)OC(=C)O	C=CCNC(=O)C(N)OC(C)=O	-1.128	-1.160	>99
C=CCNC(O)C(=N)S(C)(=O)=O	C=CCNC(=O)C(N)S(C)(=O)=O	-1.240	-1.215	>99
C=CCN=C(O)C(N)S(C)(=O)=O	C=CCNC(=O)C(N)S(C)(=O)=O	-0.670	-0.655	>99
C=CCNC(O)=C(N)S(C)(=O)=O	C=CCNC(=O)C(N)S(C)(=O)=O	-0.664	-0.666	>99
C=CCN=C(O)C(N)=[N+]([O-])O	C=CCNC(=O)C(N)[N+](=O)[O-]	-0.672	-0.711	>99
C=CCNC(O)C(=N)[N+](=O)[O-]	C=CCNC(=O)C(N)[N+](=O)[O-]	-1.159	-1.175	>99
C=CCNC(=O)C(N)=[N+]([O-])O	C=CCNC(=O)C(N)[N+](=O)[O-]	-0.159	-0.190	>99
C=CCNC(O)=C(N)[N+](=O)[O-]	C=CCNC(=O)C(N)[N+](=O)[O-]	-0.340	-0.394	>99
C=CCNC(O)=C(N)c1ccccc1	C=CCNC(=O)C(N)c1ccccc1	-1.011	-1.002	>99
C=CCN=C(O)C(N)c1ccccc1	C=CCNC(=O)C(N)c1ccccc1	-0.600	-0.609	>99
C=CCNC(O)C(=N)c1ccccc1	C=CCNC(=O)C(N)c1ccccc1	-0.897	-0.885	>99